## Computed bond lengths and angles (gas phase, atoms numbered as in the SMILES, hydrogens last)

### CC(=O)OCC(C)(C)C=O

| bond | length (Å) |
| --- | --- |
| C1-C2 | 1.497 |
| C2=O3 | 1.204 |
| C2-O4 | 1.350 |
| O4-C5 | 1.433 |
| C5-C6 | 1.529 |
| C6-C7 | 1.531 |
| C6-C8 | 1.520 |
| C6-C9 | 1.519 |
| C9=O10 | 1.206 |
| C1-H11 | 1.084 |
| C1-H12 | 1.088 |
| C1-H13 | 1.087 |
| C5-H14 | 1.089 |
| C5-H15 | 1.089 |
| C7-H16 | 1.091 |
| C7-H17 | 1.090 |
| C7-H18 | 1.089 |
| C8-H19 | 1.090 |
| C8-H20 | 1.088 |
| C8-H21 | 1.087 |
| C9-H22 | 1.104 |

| angle | value (degrees) |
| --- | --- |
| C1-C2-O3 | 125.7 |
| C1-C2-O4 | 110.8 |
| O3-C2-O4 | 123.5 |
| C2-O4-C5 | 116.1 |
| O4-C5-C6 | 112.3 |
| C5-C6-C7 | 107.1 |
| C5-C6-C8 | 111.2 |
| C5-C6-C9 | 109.1 |
| C7-C6-C8 | 111.3 |
| C7-C6-C9 | 107.1 |
| C8-C6-C9 | 110.9 |
| C6-C9-O10 | 124.1 |

### C=Cc1ccc(CN)nn1

| bond | length (Å) |
| --- | --- |
| C1=C2 | 1.335 |
| C2-C3 | 1.467 |
| C3:C4 | 1.404 |
| C4:C5 | 1.370 |
| C5:C6 | 1.401 |
| C6-C7 | 1.504 |
| C7-N8 | 1.462 |
| C6:N9 | 1.328 |
| N9:N10 | 1.334 |
| N10:C3 | 1.335 |
| C1-H11 | 1.079 |
| C1-H12 | 1.081 |
| C2-H13 | 1.082 |
| C4-H14 | 1.080 |
| C5-H15 | 1.080 |
| C7-H16 | 1.092 |
| C7-H17 | 1.092 |
| N8-H18 | 1.012 |
| N8-H19 | 1.010 |

| angle | value (degrees) |
| --- | --- |
| C1-C2-C3 | 125.7 |
| C2-C3-C4 | 123.8 |
| C2-C3-N10 | 114.3 |
| C4-C3-N10 | 121.9 |
| C3-C4-C5 | 117.8 |
| C4-C5-C6 | 117.5 |
| C5-C6-C7 | 121.5 |
| C5-C6-N9 | 122.5 |
| C7-C6-N9 | 116.0 |
| C6-C7-N8 | 110.6 |
| C6-N9-N10 | 120.1 |
| N9-N10-C3 | 120.2 |

### C[C@H]1[C@H](COc2nnco2)CC[C@H]2S[C@@H]([Si](C)(C)C)CCC[C@@H]12

| bond | length (Å) |
| --- | --- |
| C1-C2 | 1.526 |
| C2-C3 | 1.533 |
| C3-C4 | 1.512 |
| C4-O5 | 1.448 |
| O5-C6 | 1.311 |
| C6:N7 | 1.291 |
| N7:N8 | 1.409 |
| N8:C9 | 1.281 |
| C9:O10 | 1.363 |
| C3-C11 | 1.527 |
| C11-C12 | 1.523 |
| C12-C13 | 1.527 |
| C13-S14 | 1.824 |
| S14-C15 | 1.814 |
| C15-Si16 | 1.898 |
| Si16-C17 | 1.865 |
| Si16-C18 | 1.867 |
| Si16-C19 | 1.871 |
| C15-C20 | 1.534 |
| C20-C21 | 1.528 |
| C21-C22 | 1.529 |
| C22-C23 | 1.538 |
| C23-C2 | 1.542 |
| O10:C6 | 1.347 |
| C23-C13 | 1.530 |
| C1-H24 | 1.090 |
| C1-H25 | 1.091 |
| C1-H26 | 1.091 |
| C2-H27 | 1.095 |
| C3-H28 | 1.098 |
| C4-H29 | 1.090 |
| C4-H30 | 1.088 |
| C9-H31 | 1.074 |
| C11-H32 | 1.092 |
| C11-H33 | 1.093 |
| C12-H34 | 1.093 |
| C12-H35 | 1.092 |
| C13-H36 | 1.093 |
| C15-H37 | 1.096 |
| C17-H38 | 1.091 |
| C17-H39 | 1.090 |
| C17-H40 | 1.092 |
| C18-H41 | 1.091 |
| C18-H42 | 1.091 |
| C18-H43 | 1.090 |
| C19-H44 | 1.092 |
| C19-H45 | 1.092 |
| C19-H46 | 1.090 |
| C20-H47 | 1.093 |
| C20-H48 | 1.094 |
| C21-H49 | 1.093 |
| C21-H50 | 1.095 |
| C22-H51 | 1.091 |
| C22-H52 | 1.092 |
| C23-H53 | 1.094 |

| angle | value (degrees) |
| --- | --- |
| C1-C2-C3 | 113.3 |
| C1-C2-C23 | 111.9 |
| C3-C2-C23 | 110.9 |
| C2-C3-C4 | 113.0 |
| C2-C3-C11 | 109.9 |
| C4-C3-C11 | 111.5 |
| C3-C4-O5 | 107.8 |
| C4-O5-C6 | 113.9 |
| O5-C6-N7 | 130.0 |
| O5-C6-O10 | 115.4 |
| N7-C6-O10 | 114.6 |
| C6-N7-N8 | 104.8 |
| N7-N8-C9 | 106.0 |
| N8-C9-O10 | 113.6 |

### CO[C@H]1[C@H](C)CCC[C@@H]1C(C)C

| bond | length (Å) |
| --- | --- |
| C1-O2 | 1.409 |
| O2-C3 | 1.426 |
| C3-C4 | 1.527 |
| C4-C5 | 1.522 |
| C4-C6 | 1.526 |
| C6-C7 | 1.522 |
| C7-C8 | 1.523 |
| C8-C9 | 1.529 |
| C9-C10 | 1.538 |
| C10-C11 | 1.526 |
| C10-C12 | 1.527 |
| C9-C3 | 1.530 |
| C1-H13 | 1.094 |
| C1-H14 | 1.094 |
| C1-H15 | 1.087 |
| C3-H16 | 1.099 |
| C4-H17 | 1.096 |
| C5-H18 | 1.092 |
| C5-H19 | 1.090 |
| C5-H20 | 1.088 |
| C6-H21 | 1.092 |
| C6-H22 | 1.096 |
| C7-H23 | 1.094 |
| C7-H24 | 1.091 |
| C8-H25 | 1.094 |
| C8-H26 | 1.091 |
| C9-H27 | 1.097 |
| C10-H28 | 1.092 |
| C11-H29 | 1.090 |
| C11-H30 | 1.090 |
| C11-H31 | 1.091 |
| C12-H32 | 1.090 |
| C12-H33 | 1.091 |
| C12-H34 | 1.090 |

| angle | value (degrees) |
| --- | --- |
| C1-O2-C3 | 114.1 |
| O2-C3-C4 | 108.6 |
| O2-C3-C9 | 109.5 |
| C4-C3-C9 | 112.0 |
| C3-C4-C5 | 111.4 |
| C3-C4-C6 | 110.6 |
| C5-C4-C6 | 111.0 |
| C4-C6-C7 | 112.0 |
| C6-C7-C8 | 110.2 |
| C7-C8-C9 | 111.5 |
| C8-C9-C10 | 113.6 |
| C8-C9-C3 | 109.9 |
| C10-C9-C3 | 112.5 |
| C9-C10-C11 | 111.3 |